Calculated conformers (gas phase, atoms numbered as in the SMILES, hydrogens last, from a machine-learned potential, ±0.4 kJ/mol)

CCCN(C)/C=C\C=O

conformer,shape,ΔE (kJ/mol)
1,C1-C2-C3-N4 -58°; C2-C3-N4-C5 -71°; C3-N4-C6-C7 -163°; C6-C7-C8-O9 10°,0.00
2,C1-C2-C3-N4 60°; C2-C3-N4-C5 68°; C3-N4-C6-C7 166°; C6-C7-C8-O9 -180°,4.38
3,C1-C2-C3-N4 -180°; C2-C3-N4-C5 72°; C3-N4-C6-C7 165°; C6-C7-C8-O9 179°,6.07
4,C1-C2-C3-N4 -59°; C2-C3-N4-C5 96°; C3-N4-C6-C7 169°; C6-C7-C8-O9 -180°,8.26

COC(=O)CC(=O)O/N=C/OC(C)=O

conformer,shape,ΔE (kJ/mol)
1,C1-O2-C3-O4 0°; O2-C3-C5-C6 165°; C3-C5-C6-O7 114°; C5-C6-O8-N9 0°; C6-O8-N9-C10 174°,0.00
2,C1-O2-C3-O4 4°; O2-C3-C5-C6 82°; C3-C5-C6-O7 0°; C5-C6-O8-N9 -1°; C6-O8-N9-C10 178°,2.46
3,C1-O2-C3-O4 4°; O2-C3-C5-C6 75°; C3-C5-C6-O7 9°; C5-C6-O8-N9 -179°; C6-O8-N9-C10 178°,3.03
4,C1-O2-C3-O4 1°; O2-C3-C5-C6 -177°; C3-C5-C6-O7 -103°; C5-C6-O8-N9 178°; C6-O8-N9-C10 152°,3.29

COC(=O)CC(=O)O/N=C\OC(C)=O

conformer,shape,ΔE (kJ/mol)
1,C1-O2-C3-O4 0°; O2-C3-C5-C6 162°; C3-C5-C6-O7 115°; C5-C6-O8-N9 0°; C6-O8-N9-C10 175°,0.00
2,C1-O2-C3-O4 -2°; O2-C3-C5-C6 -25°; C3-C5-C6-O7 118°; C5-C6-O8-N9 3°; C6-O8-N9-C10 -180°,0.25
3,C1-O2-C3-O4 4°; O2-C3-C5-C6 82°; C3-C5-C6-O7 0°; C5-C6-O8-N9 0°; C6-O8-N9-C10 180°,2.40
4,C1-O2-C3-O4 2°; O2-C3-C5-C6 59°; C3-C5-C6-O7 -139°; C5-C6-O8-N9 179°; C6-O8-N9-C10 178°,2.82

CCO[C@@]1(S)CC[C@@H]2CCCC[C@@H]2[C@H](C)CC1

conformer,shape,ΔE (kJ/mol)
1,C1-C2-O3-C4 -167°; C2-O3-C4-S5 67°; O3-C4-S5-H23 67°; C7 on C8 axial; C14 on C13 equatorial,0.00
2,C1-C2-O3-C4 161°; C2-O3-C4-S5 -64°; O3-C4-S5-H23 -55°; C7 on C8 axial; C14 on C13 equatorial,1.78
3,C1-C2-O3-C4 -170°; C2-O3-C4-S5 68°; O3-C4-S5-H23 -84°; C7 on C8 axial; C14 on C13 equatorial,4.74
4,C1-C2-O3-C4 165°; C2-O3-C4-S5 -62°; O3-C4-S5-H23 93°; C7 on C8 axial; C14 on C13 equatorial,4.88